# Conformers, computed (isolated molecules, atoms numbered as in the SMILES, hydrogens last, from a machine-learned potential, ±0.004 eV)

## CP(C)c1cccc(CCl)c1

{"conformer": "1", "shape": "C1-P2-C4-C5 132°; C7-C8-C9-Cl10 93°", "energy_above_the_lowest_ev": 0.000}
{"conformer": "2", "shape": "C1-P2-C4-C5 -10°; C7-C8-C9-Cl10 85°", "energy_above_the_lowest_ev": 0.002}
{"conformer": "3", "shape": "C1-P2-C4-C5 49°; C7-C8-C9-Cl10 87°", "energy_above_the_lowest_ev": 0.002}

## OC(O)CC#C[C@@H]1COC[C@@H]1Cl

{"conformer": "1", "shape": "H13-O1-C2-O3 -49°; O1-C2-O3-H15 -68°; O1-C2-C4-C5 71°", "energy_above_the_lowest_ev": 0.000}
{"conformer": "2", "shape": "H13-O1-C2-O3 50°; O1-C2-O3-H15 67°; O1-C2-C4-C5 -70°", "energy_above_the_lowest_ev": 0.038}
{"conformer": "3", "shape": "H13-O1-C2-O3 -71°; O1-C2-O3-H15 66°; O1-C2-C4-C5 -64°", "energy_above_the_lowest_ev": 0.044}
{"conformer": "4", "shape": "H13-O1-C2-O3 -49°; O1-C2-O3-H15 -68°; O1-C2-C4-C5 72°", "energy_above_the_lowest_ev": 0.050}
{"conformer": "5", "shape": "H13-O1-C2-O3 70°; O1-C2-O3-H15 52°; O1-C2-C4-C5 53°", "energy_above_the_lowest_ev": 0.071}